## Computed conformers (gas phase, atoms numbered as in the SMILES, hydrogens last, machine-learned potential, ±0.004 eV)

### CC(=O)O/C=C(\C)C(C)(C)C

conformer	shape	ΔE (eV)
1	C1-C2-O4-C5 -180°; C2-O4-C5-C6 -178°; C5-C6-C8-C9 -112°	0.000
2	C1-C2-O4-C5 -180°; C2-O4-C5-C6 -179°; C5-C6-C8-C9 -120°	0.001
3	C1-C2-O4-C5 4°; C2-O4-C5-C6 -139°; C5-C6-C8-C9 -2°	0.263

### OCc1cccc(C(F)F)c1

conformer	shape	ΔE (eV)
1	H12-O1-C2-C3 -57°; O1-C2-C3-C4 -45°; C6-C7-C8-F9 145°	0.000
2	H12-O1-C2-C3 177°; O1-C2-C3-C4 -5°; C6-C7-C8-F9 -35°	0.030
3	H12-O1-C2-C3 177°; O1-C2-C3-C4 176°; C6-C7-C8-F9 141°	0.033

### CC(C)(C)[C@H]1CN[C@H]2N[C@H]2C1

conformer	shape	ΔE (eV)
1	C1-C2-C5-C6 68°	0.000
2	C1-C2-C5-C6 -53°	0.072
3	C1-C2-C5-C6 -175°	0.092
4	C1-C2-C5-C6 170°	0.198
5	C1-C2-C5-C6 162°	0.230